Calculated effects of one substituent (isolated molecules, 298.15 K, ±2 kJ/mol)

**Bond dissociation enthalpy**

substituent: molecule; product; bond dissociation enthalpy (kJ/mol)
bromo: C[Si](C)(C)CC(=O)OCBr; C[Si](C)(C)C[C]=O + [O]CBr; 407
dihydroxyboryl: C[Si](C)(C)CC(=O)OCB(O)O; C[Si](C)(C)C[C]=O + [O]CB(O)O; 408
H: COC(=O)C[Si](C)(C)C; C[O] + C[Si](C)(C)C[C]=O; 417
mercapto: C[Si](C)(C)CC(=O)OCS; C[Si](C)(C)C[C]=O + [O]CS; 418
acetyl: CC(=O)COC(=O)C[Si](C)(C)C; CC(=O)C[O] + C[Si](C)(C)C[C]=O; 421

4-(trifluoromethyl)phenyl: C=C(C)CC(CO)c1ccc(C(F)(F)F)cc1; C=C(C)C[CH]c1ccc(C(F)(F)F)cc1 + [CH2]O; 312
cyclopropyl: C=C(C)CC(CO)C1CC1; C=C(C)C[CH]C1CC1 + [CH2]O; 352
allyl: C=CCC(CO)CC(=C)C; C=CC[CH]CC(=C)C + [CH2]O; 357
cyclobutyl: C=C(C)CC(CO)C1CCC1; C=C(C)C[CH]C1CCC1 + [CH2]O; 359
H: C=C(C)CCCO; [CH2]CC(=C)C + [CH2]O; 365

**Hydrolysis of the C(=O)-N bond with O**

substituent: molecule; product; reaction enthalpy (kJ/mol)
ethyl: CCCC(=O)N(C)CO; CCCC(=O)O + CNCO; 24
H: CC(=O)N(C)CO; CC(=O)O + CNCO; 24
chloromethyl: CN(CO)C(=O)CCCl; CNCO + O=C(O)CCCl; 28
4-(trifluoromethyl)phenyl: CN(CO)C(=O)Cc1ccc(C(F)(F)F)cc1; CNCO + O=C(O)Cc1ccc(C(F)(F)F)cc1; 30
mercapto: CN(CO)C(=O)CS; CNCO + O=C(O)CS; 33